Calculated geometry and vibrations (isolated molecules, Å, at the energy minimum)

CC[C@@H](O)C[N+](=O)[O-], C4H9NO3

Harmonic vibrations (cm^-1): 26, 90, 125, 163, 232, 291, 339, 374, 464, 519, 551, 620, 720, 789, 896, 923, 941, 1016, 1058, 1092, 1139, 1184, 1262, 1272, 1303, 1340, 1371, 1402, 1416, 1422, 1444, 1462, 1487, 1505, 1518, 1611, 3013, 3037, 3046, 3081, 3091, 3119, 3144, 3157, 3806
Zero-point energy: 88.4 kcal/mol
Entropy at 298.15 K (vibrations below 60 cm^-1 counted as 60): 384.3 J/(mol K)
Rotational constants (GHz): 5.159, 1.057, 0.938

17
CC[C@@H](O)C[N+](=O)[O-]
C 0.215 -0.125 0.108
C -1.070 0.640 0.368
C 0.614 0.033 -1.345
H -2.407 1.134 1.994
H -1.853 0.224 -0.270
H -1.663 -0.462 2.127
H 0.827 -1.933 0.344
H -0.085 -0.488 -1.998
O 2.443 -0.272 -2.734
O 2.475 -1.298 -0.828
H -0.718 0.984 2.473
H 0.686 1.073 -1.651
H 1.012 0.283 0.740
O -0.018 -1.481 0.429
C -1.492 0.568 1.828
N 1.956 -0.559 -1.656
H -0.925 1.680 0.069

C=C[C@@H](N/C=C/C=O)Oc1ccccc1, C12H13NO2

Harmonic vibrations (cm^-1): 20, 40, 62, 85, 115, 132, 159, 161, 217, 249, 286, 335, 363, 406, 419, 458, 476, 519, 552, 580, 614, 626, 681, 703, 708, 767, 830, 836, 855, 906, 963, 972, 974, 979, 999, 1006, 1017, 1020, 1022, 1046, 1099, 1102, 1138, 1171, 1174, 1193, 1236, 1271, 1288, 1313, 1325, 1344, 1355, 1366, 1397, 1432, 1448, 1491, 1530, 1536, 1637, 1650, 1690, 1698, 1739, 2890, 3023, 3157, 3167, 3173, 3186, 3193, 3201, 3205, 3210, 3215, 3255, 3636
Zero-point energy: 141.9 kcal/mol
Entropy at 298.15 K (vibrations below 60 cm^-1 counted as 60): 499.7 J/(mol K)
Rotational constants (GHz): 0.672, 0.451, 0.299

28
C=C[C@@H](N/C=C/C=O)Oc1ccccc1
H 3.699 -1.695 -1.377
N -1.400 0.961 1.792
H -1.807 0.554 2.615
H 0.185 -1.309 -3.790
H -1.540 -2.615 0.705
O 2.015 4.146 0.770
H 2.363 -1.133 0.638
C -0.085 -0.970 -1.695
C 0.540 -0.920 -0.453
H 0.935 4.036 2.467
C -2.534 -0.767 0.593
O -0.110 -0.638 0.719
C 1.164 3.626 1.463
C -1.317 0.111 0.646
C 1.904 -1.185 -0.339
H -3.390 -2.683 0.603
C -0.527 1.996 1.974
H 0.581 1.997 0.136
H -0.630 2.496 2.930
H -3.478 -0.242 0.520
C 0.672 -1.272 -2.826
C -2.485 -2.095 0.638
H -1.148 -0.805 -1.789
H 2.608 -1.771 -3.603
C 2.030 -1.536 -2.722
C 2.641 -1.495 -1.470
H -1.273 0.752 -0.241
C 0.385 2.458 1.094

C=C[C@@H](N/C=C\C=O)Oc1ccccc1, C12H13NO2

Harmonic vibrations (cm^-1): 17, 35, 46, 89, 97, 156, 173, 183, 231, 268, 305, 356, 375, 409, 419, 438, 512, 552, 606, 623, 627, 699, 728, 750, 763, 765, 830, 840, 879, 901, 939, 966, 978, 996, 998, 1008, 1016, 1018, 1037, 1045, 1046, 1063, 1106, 1126, 1171, 1185, 1201, 1252, 1296, 1313, 1326, 1351, 1360, 1388, 1417, 1431, 1451, 1492, 1516, 1531, 1637, 1641, 1652, 1697, 1707, 2973, 3039, 3157, 3184, 3185, 3189, 3192, 3205, 3212, 3223, 3227, 3251, 3467
Zero-point energy: 142.3 kcal/mol
Entropy at 298.15 K (vibrations below 60 cm^-1 counted as 60): 492.9 J/(mol K)
Rotational constants (GHz): 0.827, 0.415, 0.318

28
C=C[C@@H](N/C=C\C=O)Oc1ccccc1
C -1.852 1.097 -3.143
H -1.829 0.320 0.642
H 2.317 -3.935 1.343
C -2.701 1.474 -0.932
C 1.818 -2.977 1.348
O -0.090 -1.137 -0.914
H 2.157 -2.236 2.058
H -3.363 1.994 -0.254
C 2.363 1.286 1.431
H 0.181 0.093 1.971
O 0.663 1.559 3.054
C -0.975 -0.158 -1.286
H -0.947 -1.601 0.902
C 1.806 0.204 0.813
C -0.983 0.137 -2.649
H 3.290 1.688 1.056
H 2.242 2.803 2.964
H -0.306 -0.398 -3.298
H -3.394 2.521 -2.671
C -1.830 0.513 -0.419
N 0.651 -0.367 1.197
C 0.819 -2.728 0.508
H -1.852 1.318 -4.201
H 2.283 -0.249 -0.047
H 0.482 -3.477 -0.198
C -2.718 1.772 -2.286
C 0.043 -1.441 0.466
C 1.727 1.924 2.548

COC(=O)c1cc(S)n[nH]1, C5H6N2O2S

Harmonic vibrations (cm^-1): 78, 92, 106, 144, 148, 184, 262, 304, 326, 350, 482, 559, 560, 648, 686, 784, 818, 830, 916, 974, 987, 1052, 1115, 1182, 1186, 1219, 1250, 1336, 1393, 1428, 1481, 1498, 1503, 1508, 1595, 1778, 2718, 3070, 3154, 3188, 3284, 3666
Zero-point energy: 71.2 kcal/mol
Entropy at 298.15 K (vibrations below 60 cm^-1 counted as 60): 415.4 J/(mol K)
Rotational constants (GHz): 3.437, 0.549, 0.475

16
COC(=O)c1cc(S)n[nH]1
O -1.483 0.944 0.648
H -1.059 -1.724 -0.337
C -0.180 1.102 0.409
C 0.431 -0.114 -0.136
C -0.052 -1.369 -0.446
H -3.165 1.825 1.319
H 2.425 -3.693 -1.766
O 0.439 2.119 0.610
N 1.746 -0.116 -0.433
H -2.045 2.936 0.482
C -2.129 2.109 1.181
S 1.117 -3.714 -1.492
H 2.382 0.653 -0.316
N 2.169 -1.290 -0.919
H -1.675 2.390 2.127
C 1.078 -2.057 -0.929

O=C(C[C@@H]1CCC[C@@H](NO)C1)[C@H]1CCN[C@@H]2SCNCC[C@@H]21, C16H29N3O2S

Harmonic vibrations (cm^-1): 26, 29, 52, 61, 81, 96, 108, 126, 139, 155, 173, 191, 209, 236, 257, 264, 286, 289, 310, 317, 336, 339, 369, 386, 393, 414, 457, 474, 484, 504, 525, 541, 567, 572, 602, 621, 638, 648, 671, 710, 752, 805, 830, 838, 849, 861, 865, 881, 894, 897, 917, 933, 943, 948, 969, 982, 999, 1009, 1019, 1034, 1055, 1067, 1076, 1088, 1093, 1113, 1114, 1142, 1146, 1148, 1162, 1178, 1180, 1197, 1204, 1216, 1225, 1234, 1238, 1268, 1285, 1286, 1291, 1302, 1306, 1308, 1321, 1332, 1334, 1339, 1341, 1363, 1368, 1372, 1376, 1379, 1387, 1388, 1393, 1397, 1409, 1411, 1417, 1420, 1466, 1475, 1484, 1488, 1492, 1493, 1496, 1498, 1498, 1502, 1503, 1510, 1516, 1755, 2974, 2975, 3015, 3016, 3021, 3023, 3026, 3030, 3034, 3043, 3044, 3050, 3067, 3068, 3071, 3072, 3072, 3073, 3080, 3080, 3087, 3089, 3093, 3100, 3131, 3462, 3516, 3592, 3838
Zero-point energy: 285.2 kcal/mol
Entropy at 298.15 K (vibrations below 60 cm^-1 counted as 60): 630.2 J/(mol K)
Rotational constants (GHz): 0.382, 0.184, 0.147

51
O=C(C[C@@H]1CCC[C@@H](NO)C1)[C@H]1CCN[C@@H]2SCNCC[C@@H]21
H -1.032 1.270 2.006
H -1.292 -2.636 0.293
H 2.232 -2.279 -1.105
C -1.011 3.580 -1.189
C -0.725 -3.254 -2.307
H -1.139 4.508 -1.746
H -1.387 -1.216 -2.417
S 1.315 -4.128 0.070
H 0.962 -2.299 -2.933
H 1.026 4.004 -0.583
H -3.156 1.759 0.844
H -2.607 -2.324 -1.790
H -2.711 3.987 0.051
C -1.962 0.673 -0.535
C -2.216 1.918 0.315
H -0.685 2.830 -1.915
C -1.890 -0.620 0.256
H -0.995 -3.475 -3.339
N 1.188 2.708 1.788
H 2.908 3.441 1.456
C 0.415 -1.481 -0.290
H 1.927 -3.513 2.343
H -1.426 2.980 2.010
O 2.498 2.615 1.193
H 0.546 1.678 0.083
C -1.125 2.149 1.365
H -3.090 2.996 -1.346
H 0.441 -1.993 1.787
O -2.462 -0.737 1.320
C 0.209 2.504 0.724
H 0.398 -0.281 1.490
C 0.856 -1.211 1.146
C 2.490 -3.552 1.414
C 0.068 3.758 -0.124
H -0.200 4.583 0.542
H 2.784 -0.309 0.759
H 2.491 -0.749 2.425
N 0.712 -3.015 -2.262
H -2.786 0.551 -1.247
C -2.343 3.164 -0.567
N 3.151 -2.307 1.210
C 2.358 -1.088 1.393
C 1.208 -2.620 -0.954
H 0.623 -0.589 -0.898
H 3.688 -2.299 0.359
H 1.156 1.895 2.396
H -0.936 -4.149 -1.718
H -1.063 0.774 -1.145
H 3.224 -4.350 1.484
C -1.097 -1.767 -0.342
C -1.541 -2.086 -1.770

O=C(C[C@@H]1CCC[C@@H](NO)C1)[C@H]1CCN[C@@H]2SCNCC[C@H]21, C16H29N3O2S

Harmonic vibrations (cm^-1): 39, 62, 71, 91, 100, 109, 130, 139, 160, 168, 180, 221, 238, 242, 262, 265, 283, 290, 310, 334, 347, 358, 370, 384, 392, 425, 432, 490, 499, 508, 530, 538, 567, 595, 692, 713, 740, 746, 764, 794, 805, 815, 835, 848, 851, 862, 880, 894, 897, 923, 932, 942, 957, 960, 982, 1000, 1009, 1022, 1028, 1040, 1070, 1081, 1088, 1091, 1101, 1111, 1120, 1124, 1148, 1157, 1163, 1168, 1174, 1203, 1217, 1223, 1229, 1236, 1252, 1258, 1261, 1265, 1291, 1302, 1313, 1316, 1326, 1327, 1330, 1342, 1347, 1352, 1370, 1374, 1378, 1384, 1389, 1390, 1396, 1401, 1406, 1416, 1432, 1473, 1479, 1481, 1482, 1486, 1488, 1493, 1496, 1501, 1502, 1504, 1510, 1513, 1518, 1743, 3001, 3010, 3014, 3015, 3020, 3024, 3027, 3030, 3032, 3032, 3040, 3042, 3045, 3052, 3053, 3069, 3080, 3081, 3086, 3089, 3091, 3095, 3107, 3113, 3125, 3437, 3496, 3514, 3530
Zero-point energy: 286.5 kcal/mol
Entropy at 298.15 K (vibrations below 60 cm^-1 counted as 60): 610.1 J/(mol K)
Rotational constants (GHz): 0.392, 0.206, 0.151

51
O=C(C[C@@H]1CCC[C@@H](NO)C1)[C@H]1CCN[C@@H]2SCNCC[C@H]21
H 0.835 1.522 -0.628
H -1.268 1.104 0.787
C 1.404 1.352 1.440
H 1.417 3.892 1.140
H 0.730 -0.413 -1.545
N 1.005 -3.815 1.446
H 0.622 5.239 -1.021
C 0.853 -2.000 -0.153
H -2.222 1.929 -2.508
C 1.034 -0.108 1.573
H -0.515 4.868 0.255
H 2.437 -0.570 0.042
H -0.120 3.116 -2.203
H 0.481 -4.511 1.962
H -2.332 -2.130 0.321
H 1.501 -2.626 -0.776
O 0.167 -0.447 2.357
H 3.356 -2.558 0.961
O -2.952 0.732 -1.157
C 2.658 -2.026 1.609
N -2.167 -2.025 -1.763
H -0.274 -2.676 -2.488
H -2.546 3.034 -0.420
H -0.837 -1.086 -3.019
H 2.496 -3.737 2.891
C -2.326 -2.800 -0.539
N -1.847 1.496 -1.668
H -1.407 4.302 -2.042
H 2.478 1.449 1.259
H -2.631 -2.508 -2.520
S -1.059 -4.058 -0.190
C 0.642 2.057 0.306
H -0.575 -2.389 1.409
C -1.592 2.591 -0.728
H 1.160 1.840 2.384
C -0.781 -1.761 -2.166
H -2.729 -0.189 -1.394
H 3.245 -1.423 2.306
C -0.868 2.081 0.522
H -0.637 -0.460 -0.474
H -3.288 -3.305 -0.571
C -0.755 3.634 -1.478
H 1.226 -2.528 3.132
C 1.831 -3.042 2.378
C 1.784 -1.128 0.718
C 0.123 4.417 -0.509
C 0.028 -1.093 -1.061
C 1.159 3.497 0.154
H 2.082 3.486 -0.431
H -1.092 2.739 1.367
C 0.066 -2.963 0.732